Calculated positions (Å) and forces (meV/Å, ±9), a distorted molecule. Atoms in the order of the SMILES, hydrogens last

CC(=O)NCOC(=O)OCOC(C)=O:

Energy above the relaxed shape: 336 meV

{"atoms": ["C", "C", "O", "N", "C", "O", "C", "O", "O", "C", "O", "C", "C", "O", "H", "H", "H", "H", "H", "H", "H", "H", "H", "H", "H"],
 "positions": [[-4.384, -1.054, 1.422], [-3.439, 0.056, 1.801], [-3.422, 0.548, 2.91], [-2.613, 0.493, 0.794], [-1.611, 1.465, 1.036], [-0.343, 0.882, 1.412], [0.244, 0.221, 0.426], [-0.188, 0.071, -0.688], [1.405, -0.269, 0.887], [2.104, -0.886, -0.124], [2.854, 0.052, -0.819], [3.59, -0.437, -1.84], [4.239, 0.667, -2.613], [3.69, -1.616, -2.061], [-5.403, -0.71, 1.581], [-4.21, -1.896, 2.089], [-4.27, -1.38, 0.391], [-2.583, -0.003, -0.078], [-1.453, 2.07, 0.148], [-1.897, 2.059, 1.894], [1.555, -1.547, -0.727], [2.886, -1.552, 0.481], [3.474, 1.33, -3.011], [4.874, 1.252, -1.952], [4.826, 0.243, -3.419]],
 "forces": [[0.0, -33.0, -13.0], [-14.0, -8.0, 3.0], [3.0, 3.0, -13.0], [27.0, 31.0, 31.0], [-27.0, -17.0, -11.0], [-29.0, -11.0, -28.0], [-456.0, 388.0, 351.0], [16.0, 31.0, 29.0], [-865.0, 621.0, -340.0], [4216.0, -2765.0, 2930.0], [-246.0, 993.0, -657.0], [41.0, -229.0, -57.0], [48.0, -16.0, 37.0], [-72.0, 138.0, -7.0], [0.0, 4.0, 3.0], [0.0, 21.0, -14.0], [-2.0, 7.0, 21.0], [-4.0, -8.0, -10.0], [0.0, 1.0, 15.0], [-7.0, 7.0, 2.0], [-986.0, -331.0, -957.0], [-1631.0, 1151.0, -1322.0], [-16.0, 11.0, -7.0], [4.0, 13.0, -2.0], [-1.0, 2.0, 16.0]]}